Relaxed molecules, calculated positions (Å). Atoms in the order of the SMILES, hydrogens last

C=Cc1ccc(OS(C)(=O)=O)o1

Bonds of each atom but hydrogen, with their lengths:
C1: C2 1.337, H13 1.080, H14 1.079
C2: C1 1.337, C3 1.443, H15 1.081
C3: C2 1.443, C4 1.363, O12 1.373
C4: C3 1.363, C5 1.429, H16 1.076
C5: C4 1.429, C6 1.349, H17 1.075
C6: C5 1.349, O7 1.355, O12 1.353
O7: C6 1.355, S8 1.629
S8: O7 1.629, C9 1.756, O10 1.415, O11 1.420
C9: S8 1.756, H18 1.087, H19 1.086, H20 1.085
O10: S8 1.415
O11: S8 1.420
O12: C3 1.373, C6 1.353

Angles: C1–C2–C3 125°, C2–C3–C4 132°, C2–C3–O12 118°, C4–C3–O12 110°, C3–C4–C5 107°, C4–C5–C6 105°, C5–C6–O7 132°, C5–C6–O12 112°, O7–C6–O12 116°, C6–O7–S8 118°, O7–S8–C9 101°, O7–S8–O10 104°, O7–S8–O11 108°, C9–S8–O10 110°, C9–S8–O11 109°, O10–S8–O11 122°, C3–O12–C6 106°

atom x y z
C1 0.304 2.751 1.628
C2 -0.671 2.607 0.725
C3 -0.755 1.534 -0.236
C4 -1.646 1.260 -1.230
C5 -1.214 0.054 -1.863
C6 -0.092 -0.301 -1.203
O7 0.773 -1.330 -1.373
S8 0.578 -2.645 -0.432
C9 1.440 -2.157 1.018
O10 1.309 -3.655 -1.102
O11 -0.804 -2.781 -0.136
O12 0.218 0.566 -0.212
H13 1.122 2.048 1.689
H14 0.297 3.581 2.318
H15 -1.480 3.322 0.672
H16 -2.510 1.852 -1.475
H17 -1.668 -0.482 -2.677
H18 1.372 -2.993 1.710
H19 0.957 -1.275 1.428
H20 2.473 -1.958 0.751

CS(=O)(=O)[C@H](O)[C@H](O)CCCO

Bonds of each atom but hydrogen, with their lengths:
C1: S2 1.761, H13 1.088, H14 1.085, H15 1.086
S2: C1 1.761, O3 1.441, O4 1.438, C5 1.809
O3: S2 1.441
O4: S2 1.438
C5: S2 1.809, O6 1.399, C7 1.539, H16 1.091
O6: C5 1.399, H17 0.966
C7: C5 1.539, O8 1.420, C9 1.519, H18 1.098
O8: C7 1.420, H19 0.967
C9: C7 1.519, C10 1.528, H20 1.094, H21 1.090
C10: C9 1.528, C11 1.522, H22 1.092, H23 1.094
C11: C10 1.522, O12 1.412, H24 1.089, H25 1.096
O12: C11 1.412, H26 0.965

Angles: C1–S2–O3 109°, C1–S2–O4 108°, C1–S2–C5 104°, O3–S2–O4 120°, O3–S2–C5 109°, O4–S2–C5 105°, S2–C5–O6 107°, S2–C5–C7 109°, O6–C5–C7 115°, C5–C7–O8 109°, C5–C7–C9 110°, O8–C7–C9 109°, C7–C9–C10 116°, C9–C10–C11 117°, C10–C11–O12 114°

atom x y z
C1 -1.289 -3.545 -1.159
S2 -0.760 -2.434 0.101
O3 -1.911 -2.013 0.858
O4 0.361 -3.021 0.784
C5 -0.087 -1.020 -0.805
O6 1.100 -1.458 -1.401
C7 0.071 0.171 0.157
O8 -1.217 0.643 0.525
C9 0.825 1.299 -0.527
C10 1.414 2.364 0.397
C11 0.422 3.275 1.105
O12 -0.255 2.655 2.178
H13 -1.573 -4.462 -0.648
H14 -0.457 -3.722 -1.833
H15 -2.142 -3.112 -1.674
H16 -0.791 -0.753 -1.594
H17 1.626 -1.886 -0.713
H18 0.626 -0.163 1.043
H19 -1.709 -0.095 0.910
H20 0.142 1.761 -1.246
H21 1.638 0.852 -1.099
H22 2.051 1.893 1.149
H23 2.064 2.998 -0.213
H24 0.962 4.116 1.538
H25 -0.290 3.679 0.376
H26 -0.825 1.980 1.790

COC(=O)C[C@H](N=O)c1ccco1

Bonds of each atom but hydrogen, with their lengths:
C1: O2 1.433, H14 1.084, H15 1.087, H16 1.087
O2: C1 1.433, C3 1.337
C3: O2 1.337, O4 1.205, C5 1.505
O4: C3 1.205
C5: C3 1.505, C6 1.514, H17 1.091, H18 1.088
C6: C5 1.514, N7 1.523, C9 1.481, H19 1.090
N7: C6 1.523, O8 1.201
O8: N7 1.201
C9: C6 1.481, C10 1.357, O13 1.364
C10: C9 1.357, C11 1.432, H20 1.076
C11: C10 1.432, C12 1.353, H21 1.075
C12: C11 1.353, O13 1.359, H22 1.073
O13: C9 1.364, C12 1.359

Angles: C1–O2–C3 114°, O2–C3–O4 124°, O2–C3–C5 111°, O4–C3–C5 125°, C3–C5–C6 111°, C5–C6–N7 113°, C5–C6–C9 114°, N7–C6–C9 107°, C6–N7–O8 114°, C6–C9–C10 133°, C6–C9–O13 116°, C10–C9–O13 110°, C9–C10–C11 106°, C10–C11–C12 106°, C11–C12–O13 111°, C9–O13–C12 107°

atom x y z
C1 3.219 2.691 0.783
O2 2.346 1.873 -0.006
C3 1.274 1.416 0.650
O4 1.032 1.674 1.802
C5 0.394 0.584 -0.244
C6 -0.449 -0.384 0.559
N7 0.381 -1.440 1.276
O8 1.562 -1.336 1.083
C9 -1.454 -1.114 -0.248
C10 -2.777 -1.370 -0.084
C11 -3.170 -2.178 -1.199
C12 -2.056 -2.351 -1.947
O13 -0.996 -1.713 -1.385
H14 4.042 2.952 0.128
H15 2.697 3.582 1.122
H16 3.574 2.134 1.646
H17 -0.268 1.262 -0.784
H18 1.002 0.064 -0.981
H19 -0.961 0.125 1.376
H20 -3.391 -1.026 0.730
H21 -4.148 -2.572 -1.411
H22 -1.856 -2.872 -2.864

O=C(Br)/C=C\[C@H](O)CC(=O)O

Bonds of each atom but hydrogen, with their lengths:
O1: C2 1.189
C2: O1 1.189, Br3 1.958, C4 1.469
Br3: C2 1.958
C4: C2 1.469, C5 1.340, H12 1.078
C5: C4 1.340, C6 1.497, H13 1.084
C6: C5 1.497, O7 1.414, C8 1.528, H14 1.092
O7: C6 1.414, H15 0.964
C8: C6 1.528, C9 1.502, H16 1.089, H17 1.092
C9: C8 1.502, O10 1.209, O11 1.339
O10: C9 1.209
O11: C9 1.339, H18 0.966

Angles: O1–C2–Br3 120°, O1–C2–C4 128°, Br3–C2–C4 112°, C2–C4–C5 122°, C4–C5–C6 128°, C5–C6–O7 106°, C5–C6–C8 110°, O7–C6–C8 111°, C6–C8–C9 111°, C8–C9–O10 125°, C8–C9–O11 112°, O10–C9–O11 123°

atom x y z
O1 -0.965 -1.370 -1.712
C2 -1.389 -0.384 -2.223
Br3 -2.396 -0.504 -3.898
C4 -1.271 1.002 -1.752
C5 -0.858 1.305 -0.514
C6 -0.437 0.363 0.570
O7 -0.615 1.068 1.783
C8 1.021 -0.053 0.379
C9 1.476 -0.968 1.480
O10 0.858 -1.207 2.491
O11 2.679 -1.500 1.228
H12 -1.568 1.774 -2.443
H13 -0.821 2.350 -0.227
H14 -1.058 -0.535 0.550
H15 -0.386 0.449 2.486
H16 1.164 -0.560 -0.574
H17 1.665 0.829 0.390
H18 2.901 -2.057 1.986